**Deprotonation enthalpy by substituent (computed, isolated molecules, 298.15 K, machine-learned potential, ±2 kJ/mol)**

| substituent | molecule | product | deprotonation enthalpy (kJ/mol) |
| --- | --- | --- | --- |
| aminomethyl | NCCC(N)CCc1ccccc1 | [NH-]C(CCN)CCc1ccccc1 | 1605 |
| vinyl | C=CCC(N)CCc1ccccc1 | C=CCC([NH-])CCc1ccccc1 | 1616 |
| acetoxy | CC(=O)OCC(N)CCc1ccccc1 | CC(=O)OCC([NH-])CCc1ccccc1 | 1608 |
| H | CC(N)CCc1ccccc1 | CC([NH-])CCc1ccccc1 | 1623 |
| amino | NCC(N)CCc1ccccc1 | [NH-]C(CN)CCc1ccccc1 | 1606 |
| ethyl | CCCC(N)CCc1ccccc1 | CCCC([NH-])CCc1ccccc1 | 1617 |
| methoxy | COCC(N)CCc1ccccc1 | COCC([NH-])CCc1ccccc1 | 1615 |
| benzyl | NC(CCc1ccccc1)CCc1ccccc1 | [NH-]C(CCc1ccccc1)CCc1ccccc1 | 1607 |
| tert-butyl | CC(C)(C)CC(N)CCc1ccccc1 | CC(C)(C)CC([NH-])CCc1ccccc1 | 1612 |
| ethynyl | C#CCC(N)CCc1ccccc1 | C#CCC([NH-])CCc1ccccc1 | 1607 |
| dimethylamino | CN(C)CC(N)CCc1ccccc1 | CN(C)CC([NH-])CCc1ccccc1 | 1629 |
| trifluoromethyl | NC(CCc1ccccc1)CC(F)(F)F | [NH-]C(CCc1ccccc1)CC(F)(F)F | 1592 |
| isopropyl | CC(C)CC(N)CCc1ccccc1 | CC(C)CC([NH-])CCc1ccccc1 | 1620 |
| formyl | NC(CC=O)CCc1ccccc1 | [NH-]C(CC=O)CCc1ccccc1 | 1597 |
| phenyl | NC(CCc1ccccc1)Cc1ccccc1 | [NH-]C(CCc1ccccc1)Cc1ccccc1 | 1611 |
| methylthio | CSCC(N)CCc1ccccc1 | CSCC([NH-])CCc1ccccc1 | 1601 |
| acetamido | CC(=O)NCC(N)CCc1ccccc1 | CC(=O)NCC([NH-])CCc1ccccc1 | 1564 |
| fluoro | NC(CF)CCc1ccccc1 | [NH-]C(CF)CCc1ccccc1 | 1603 |
| methylsulfonyl | CS(=O)(=O)CC(N)CCc1ccccc1 | CS(=O)(=O)CC([NH-])CCc1ccccc1 | 1565 |
| cyclopropyl | NC(CCc1ccccc1)CC1CC1 | [NH-]C(CCc1ccccc1)CC1CC1 | 1617 |

| substituent | molecule | product | deprotonation enthalpy (kJ/mol) |
| --- | --- | --- | --- |
| H | CC(C)N | CC(C)[NH-] | 1658 |
| hydroxy | CC(N)CO | CC([NH-])CO | 1602 |
| methoxycarbonyl | COC(=O)CC(C)N | COC(=O)CC(C)[NH-] | 1634 |
| cyclopropyl | CC(N)CC1CC1 | CC([NH-])CC1CC1 | 1646 |
| benzyl | CC(N)CCc1ccccc1 | CC([NH-])CCc1ccccc1 | 1623 |
| tert-butyl | CC(N)CC(C)(C)C | CC([NH-])CC(C)(C)C | 1632 |
| acetyl | CC(=O)CC(C)N | CC(=O)CC(C)[NH-] | 1618 |
| dimethylamino | CC(N)CN(C)C | CC([NH-])CN(C)C | 1648 |
| ethyl | CCCC(C)N | CCCC(C)[NH-] | 1646 |
| acetoxy | CC(=O)OCC(C)N | CC(=O)OCC(C)[NH-] | 1626 |
| methylthio | CSCC(C)N | CSCC(C)[NH-] | 1627 |
| trifluoromethyl | CC(N)CC(F)(F)F | CC([NH-])CC(F)(F)F | 1619 |
| isopropyl | CC(C)CC(C)N | CC(C)CC(C)[NH-] | 1640 |
| phenyl | CC(N)Cc1ccccc1 | CC([NH-])Cc1ccccc1 | 1635 |
| fluoro | CC(N)CF | CC([NH-])CF | 1627 |
| vinyl | C=CCC(C)N | C=CCC(C)[NH-] | 1639 |
| cyano | CC(N)CC#N | CC([NH-])CC#N | 1597 |
| nitro | CC(N)C[N+](=O)[O-] | CC([NH-])C[N+](=O)[O-] | 1578 |
| acetamido | CC(=O)NCC(C)N | CC(=O)NCC(C)[NH-] | 1585 |
| ethynyl | C#CCC(C)N | C#CCC(C)[NH-] | 1633 |

| substituent | molecule | product | deprotonation enthalpy (kJ/mol) |
| --- | --- | --- | --- |
| carboxy | CC(C)COC(=O)NCC(=O)O | CC(C)COC(=O)N[CH-]C(=O)O | 1501 |
| methylsulfonyl | CC(C)COC(=O)NCS(C)(=O)=O | CC(C)COC(=O)N[CH-]S(C)(=O)=O | 1512 |
| carbamoyl | CC(C)COC(=O)NCC(N)=O | CC(C)COC(=O)N[CH-]C(N)=O | 1528 |
| nitro | CC(C)COC(=O)NC[N+](=O)[O-] | CC(C)COC(=O)N[CH-][N+](=O)[O-] | 1452 |
| cyano | CC(C)COC(=O)NCC#N | CC(C)COC(=O)N[CH-]C#N | 1515 |
| methoxycarbonyl | COC(=O)CNC(=O)OCC(C)C | COC(=O)[CH-]NC(=O)OCC(C)C | 1513 |
| formyl | CC(C)COC(=O)NCC=O | CC(C)COC(=O)N[CH-]C=O | 1471 |
| acetyl | CC(=O)CNC(=O)OCC(C)C | CC(=O)[CH-]NC(=O)OCC(C)C | 1482 |